# Computed acidities of C#CCC1C=CC=C1 (gas phase, 298.15 K, from a machine-learned potential, ±0.5 kcal/mol)

ion formed: atom; deprotonation enthalpy (kcal/mol)
[C-]#CCC1C=CC=C1: C; 377.7